## Isomers of C6H9NO2 (calculated, isolated molecules, 298.15 K, machine-learned potential, ±1.7 kJ/mol)

isomer	ΔH relative to the lowest isomer listed (kJ/mol)
CC(C)c1coc(O)n1	0.0
CCc1coc(CO)n1	29.2
CC(C)c1nc(O)co1	10.9
CCc1coc(OC)n1	47.4